Proton affinities, computed (gas phase, 298.15 K, ±0.5 kcal/mol)

CN(C)c1ccc(C#N)cc1Br

ion formed: atom, proton affinity (kcal/mol)
- C[NH+](C)c1ccc(C#N)cc1Br: N, 217.4
- CN(C)c1ccc(C#[NH+])cc1Br: N, 202.4

CN(C)c1ccc(C=O)c(F)c1

- CN(C)c1ccc(C=[OH+])c(F)c1: O, 221.1
- C[NH+](C)c1ccc(C=O)c(F)c1: N, 213.8

CN(C)c1ccc(CN)cc1C1CC1

- C[NH+](C)c1ccc(CN)cc1C1CC1: N, 235.6
- CN(C)c1ccc(C[NH3+])cc1C1CC1: N, 226.5